## Bond lengths and angles, computed (isolated molecules, atoms numbered as in the SMILES, hydrogens last)

### Cc1cccc(O[C@]2(C#N)CCN(C(C)C)O2)c1

bond,length (Å)
C1-C2,1.503
C2:C3,1.389
C3:C4,1.393
C4:C5,1.384
C5:C6,1.392
C6-O7,1.382
O7-C8,1.397
C8-C9,1.484
C9#N10,1.156
C8-C11,1.540
C11-C12,1.519
C12-N13,1.461
N13-C14,1.463
C14-C15,1.518
C14-C16,1.520
N13-O17,1.469
C6:C18,1.388
C18:C2,1.399
O17-C8,1.402
C1-H19,1.090
C1-H20,1.089
C1-H21,1.088
C3-H22,1.082
C4-H23,1.081
C5-H24,1.080
C11-H25,1.086
C11-H26,1.086
C12-H27,1.086
C12-H28,1.097
C14-H29,1.099
C15-H30,1.089
C15-H31,1.087
C15-H32,1.090
C16-H33,1.088
C16-H34,1.088
C16-H35,1.090
C18-H36,1.079

angle,value (degrees)
C1-C2-C3,121.1
C1-C2-C18,119.5
C3-C2-C18,119.4
C2-C3-C4,120.4
C3-C4-C5,120.4
C4-C5-C6,119.2
C5-C6-O7,114.4
C5-C6-C18,120.9
O7-C6-C18,124.6
C6-O7-C8,119.8
O7-C8-C9,111.0
O7-C8-C11,107.1
O7-C8-O17,114.1
C9-C8-C11,112.4

### CCc1nnn[nH]1

bond,length (Å)
C1-C2,1.528
C2-C3,1.486
C3:N4,1.314
N4:N5,1.361
N5:N6,1.287
N6:N7,1.346
N7:C3,1.343
C1-H8,1.088
C1-H9,1.089
C1-H10,1.088
C2-H11,1.088
C2-H12,1.090
N7-H13,1.004

angle,value (degrees)
C1-C2-C3,111.8
C2-C3-N4,126.6
C2-C3-N7,125.7
N4-C3-N7,107.6
C3-N4-N5,106.2
N4-N5-N6,111.1
N5-N6-N7,105.8
N6-N7-C3,109.2

### O/N=C/N1CCO[C@H]1Nc1ccccc1

bond,length (Å)
O1-N2,1.415
N2=C3,1.278
C3-N4,1.373
N4-C5,1.460
C5-C6,1.519
C6-O7,1.426
O7-C8,1.405
C8-N9,1.439
N9-C10,1.398
C10:C11,1.397
C11:C12,1.391
C12:C13,1.389
C13:C14,1.392
C14:C15,1.387
C8-N4,1.455
C15:C10,1.398
O1-H16,0.958
C3-H17,1.086
C5-H18,1.092
C5-H19,1.088
C6-H20,1.085
C6-H21,1.092
C8-H22,1.094
N9-H23,1.006
C11-H24,1.081
C12-H25,1.081
C13-H26,1.080
C14-H27,1.081
C15-H28,1.083

angle,value (degrees)
O1-N2-C3,108.9
N2-C3-N4,120.9
C3-N4-C5,119.4
C3-N4-C8,118.9
C5-N4-C8,109.1
N4-C5-C6,100.7
C5-C6-O7,103.0
C6-O7-C8,105.7
O7-C8-N9,112.4
O7-C8-N4,105.1
N9-C8-N4,108.7
C8-N9-C10,119.4
N9-C10-C11,121.0
N9-C10-C15,119.8

### C=C[C@H]1C[C@@H]1OC(F)(F)F

bond,length (Å)
C1=C2,1.332
C2-C3,1.480
C3-C4,1.508
C4-C5,1.485
C5-O6,1.415
O6-C7,1.342
C7-F8,1.337
C7-F9,1.320
C7-F10,1.337
C5-C3,1.502
C1-H11,1.080
C1-H12,1.081
C2-H13,1.084
C3-H14,1.081
C4-H15,1.079
C4-H16,1.079
C5-H17,1.080

angle,value (degrees)
C1-C2-C3,125.3
C2-C3-C4,122.4
C2-C3-C5,118.9
C4-C3-C5,59.1
C3-C4-C5,60.3
C4-C5-O6,115.0
C4-C5-C3,60.6
O6-C5-C3,118.7
C5-O6-C7,114.7
O6-C7-F8,112.5
O6-C7-F9,108.1
O6-C7-F10,112.9
F8-C7-F9,108.4
F8-C7-F10,106.6